Conformers of O=[N+]([O-])c1ncc2c(c1CCO)CN[C@@H](Cl)C2 (computed, isolated molecules, atoms numbered as in the SMILES, hydrogens last, ±0.4 kJ/mol):

conformer: shape | relative energy (kJ/mol)
- 1: O1-N2-C4-N5 57°; C8-C9-C10-C11 77°; C9-C10-C11-O12 43°; C10-C11-O12-H23 45°; hydrogen bond O12-H···O3 2.02 Å | 0.0
- 2: O1-N2-C4-N5 -60°; C8-C9-C10-C11 -92°; C9-C10-C11-O12 67°; C10-C11-O12-H23 -167° | 0.2
- 3: O1-N2-C4-N5 61°; C8-C9-C10-C11 91°; C9-C10-C11-O12 -65°; C10-C11-O12-H23 172° | 0.7
- 4: O1-N2-C4-N5 -56°; C8-C9-C10-C11 -79°; C9-C10-C11-O12 -46°; C10-C11-O12-H23 -44°; hydrogen bond O12-H···O3 2.01 Å | 4.1
- 5: O1-N2-C4-N5 -123°; C8-C9-C10-C11 84°; C9-C10-C11-O12 -179°; C10-C11-O12-H23 -74° | 4.8